Geometry (computed, isolated molecules, Å, at the energy minimum):

Cc1ccc([C@@H]2C[C@H]2CC#N)cc1, C12H13N:

Rotational constants (GHz): 2.769, 0.310, 0.297

26
Cc1ccc([C@@H]2C[C@H]2CC#N)cc1 C12H13N
C 1.025 -2.236 -1.646
H -1.895 0.266 1.298
H -2.307 2.549 0.424
H 0.948 1.113 -1.090
H -0.958 2.344 -0.785
H -1.835 2.106 2.877
C -0.360 -0.299 -0.121
C -0.006 -2.603 -0.785
C 0.670 0.072 -0.988
C 1.349 -0.881 -1.735
H 2.698 -3.555 -1.919
C -0.393 1.873 1.308
H 1.187 -4.161 -2.587
H 2.068 -2.874 -3.413
N -0.336 4.858 3.073
C -1.356 2.093 0.187
C 1.784 -3.263 -2.437
H -0.215 1.739 3.452
C -0.687 -1.651 -0.034
C -0.534 3.729 2.922
H -0.283 -3.646 -0.700
H 0.659 1.963 1.073
C -0.775 2.300 2.705
H -1.486 -1.962 0.627
H 2.141 -0.568 -2.402
C -1.103 0.693 0.695

Cc1ccc([C@@H]2C[C@@H]2Cc2ccccc2)cc1, C17H18:

Rotational constants (GHz): 0.649, 0.385, 0.274

35
Cc1ccc([C@@H]2C[C@@H]2Cc2ccccc2)cc1 C17H18
H -3.557 -2.214 2.110
C 0.811 0.125 -2.110
H 0.007 -1.420 -0.012
C 0.803 1.610 -1.831
C 3.056 -0.581 -1.212
H -2.754 -1.535 3.526
H 1.778 2.079 -1.881
H -0.190 3.443 -2.631
C 1.086 -1.373 -0.095
H 1.416 -2.601 1.631
C 3.854 -1.241 -0.285
H 1.181 -0.038 -3.125
C -2.850 -0.186 0.398
C -0.130 2.202 -0.790
H -1.188 1.928 -2.729
H 3.885 -2.484 1.468
C -2.493 -0.384 1.730
H -2.440 0.803 -1.450
H -4.235 -0.806 2.915
H -3.715 -0.700 -0.003
C -0.998 1.338 0.053
C -2.122 0.666 -0.426
C 1.664 -0.635 -1.127
H -1.080 0.171 3.246
C -0.366 2.447 -2.256
H 0.224 1.655 1.784
H -0.209 -0.259 -2.077
C 1.881 -2.035 0.836
C -0.649 1.149 1.391
H 3.519 -0.020 -2.015
H 0.294 3.038 -0.249
C 3.267 -1.969 0.745
C -1.382 0.304 2.215
H 4.931 -1.190 -0.367
C -3.302 -1.286 2.620

Cc1ccc([C@@H]2C[C@H]2Cc2ccccc2)cc1, C17H18:

Rotational constants (GHz): 1.497, 0.165, 0.159

35
Cc1ccc([C@@H]2C[C@H]2Cc2ccccc2)cc1 C17H18
H -0.565 -0.313 0.521
H 0.269 1.170 -5.147
C 1.038 0.684 -0.605
H -0.713 -2.604 -3.403
H 1.710 -1.278 0.197
H 0.043 -1.804 -1.221
H -2.357 0.835 2.743
C 0.501 -0.054 5.175
H 2.446 0.161 1.038
C 0.787 0.524 3.943
C -0.817 -0.314 5.535
C -0.236 0.850 3.052
H 1.814 0.729 3.671
C -1.553 0.583 3.424
C 0.645 0.974 -3.047
C -0.783 -1.264 -5.772
C 1.632 -0.229 0.444
H -0.253 -0.780 -6.590
C 0.274 0.361 0.654
H -1.846 -1.051 -5.894
H 1.456 1.682 -0.645
C 0.213 0.515 -4.287
H -0.743 2.092 1.391
H -0.650 -2.341 -5.869
C -0.335 -1.594 -3.311
H 0.976 2.043 1.756
C -1.845 0.006 4.655
C -0.287 -0.776 -4.440
H -1.041 -0.759 6.494
H -2.873 -0.188 4.928
C 0.095 -1.137 -2.072
C 0.071 1.433 1.699
C 0.591 0.159 -1.917
H 1.031 1.981 -2.955
H 1.305 -0.296 5.855